## Computed heats of reaction (isolated molecules, 298.15 K, from a machine-learned potential, ±2 kJ/mol)

reaction	ΔH (kJ/mol)	Gibbs energy of reaction (kJ/mol)	log10 K
O=C1OCCC1S + ClCl ⇌ O=C1OCCC1(S)Cl + Cl	-112.7	-109.4	19.2
O=C1OCCC1S + ClCl ⇌ O=C1OCC(Cl)C1S + Cl	-115.7	-113.6	19.9
C=NC(=O)CP(C)C + ClCl ⇌ C=NC(=O)CP(C)CCl + Cl	-108.8	-106.1	18.6
C=NC(=O)CP(C)C + C ⇌ C=NC=O + CCP(C)C	57.3	46.4	-8.1
CN(C)[N+](=O)[O-] + ClCl ⇌ CN(CCl)[N+](=O)[O-] + Cl	-122.9	-119.6	21.0
C#Cn1nnnc1Cl + [H][H] ⇌ C=Cn1nnnc1Cl	-227.2	-190.0	33.3
COC(C)(O)F + ClCl ⇌ COC(O)(F)CCl + Cl	-109.4	-107.6	18.9
COC(C)(O)F ⇌ C=C(F)OC + O	106.9	60.7	-10.6
O=CN1CCOC(O)C1 + OO ⇌ O=C(O)N1CCOC(O)C1 + O	-342.1	-336.2	58.9
O=CN1CCOC(O)C1 + ClCl ⇌ O=CN1CC(O)OCC1Cl + Cl	-126.4	-124.2	21.8
CCCC(=O)CO + CN ⇌ CCCC(CO)=NC + O	-2.8	1.0	-0.2
CCCC(=O)CO + [H][H] ⇌ CCCC(O)CO	-55.0	-19.4	3.4
Cc1ncn[nH]1 + ClCl ⇌ ClCc1ncn[nH]1 + Cl	-106.8	-103.0	18.0
Cc1ncn[nH]1 + O[N+](=O)[O-] ⇌ Cc1nc([N+](=O)[O-])n[nH]1 + O	-93.8	-88.9	15.6